# Computed bonds broken and formed (gas phase, 298.15 K, bond dissociation enthalpies in kcal/mol, machine-learned potential, ±0.5 kcal/mol)

NCc1ccc([N+](=O)[O-])nc1 + O -> NCc1cnc([N+](=O)[O-])cc1O + [H][H]; broken C-H in NCc1ccc([N+](=O)[O-])nc1 113.4, O-H in O 118.6; formed C-O in NCc1cnc([N+](=O)[O-])cc1O 119.7, H-H in [H][H] 104.1; ΔH 232.0 - 223.8 = 8.2 kcal/mol